## Computed geometry (isolated molecules, Å, at the energy minimum)

25
C7H15NO2
C -1.291 1.427 2.943
H 1.630 -0.191 0.451
H 0.731 -0.495 -3.863
C -1.236 -1.530 -0.034
C -0.023 -1.728 -0.921
H -1.033 1.964 3.854
H 0.691 0.642 2.610
H -1.730 0.471 3.220
C 1.550 -0.038 -3.305
C 0.841 0.330 -0.104
H -2.049 2.006 2.414
H -0.298 -2.271 -1.825
O -0.901 -0.793 1.126
H 1.210 1.309 -0.409
H 0.385 2.178 1.810
O 1.690 -0.633 -2.029
C -0.385 0.485 0.783
H -2.021 -1.008 -0.593
N 0.473 -0.414 -1.301
H 1.369 1.034 -3.220
C -0.064 1.216 2.069
H -1.155 1.035 0.224
H 2.491 -0.213 -3.822
H -1.622 -2.489 0.304
H 0.746 -2.294 -0.383
SMILES: CC[C@H]1CN(OC)CCO1

23
C8H10O4S
H -0.804 0.527 -1.973
O -0.319 0.265 0.383
H -3.007 0.627 2.180
C 1.938 -1.720 -0.267
H 0.926 -2.076 -0.095
H -2.003 -0.818 2.246
C -1.086 0.845 1.339
H 2.109 -1.489 -1.313
O 1.897 -0.578 2.066
C -2.956 -0.508 0.403
H -3.978 -1.294 -1.460
C 0.928 0.876 0.117
S 2.202 -0.270 0.702
C 1.087 1.199 -1.331
C -2.318 0.011 1.609
H 0.310 1.233 -3.276
O -0.811 1.861 1.906
O 3.462 0.311 0.344
C 0.145 0.969 -2.243
H 2.038 1.642 -1.595
C -3.496 -0.923 -0.590
H 1.071 1.752 0.753
H 2.666 -2.443 0.094
SMILES: C#CCC(=O)O[C@H](C=C)S(C)(=O)=O